# Conformers (calculated, isolated molecules, atoms numbered as in the SMILES, hydrogens last, from a machine-learned potential, ±0.1 kcal/mol)

## C#CN1C[C@@H]1OC(F)(F)F

conformer	shape	ΔE (kcal/mol)
1	C4-C5-O6-C7 -162°; C5-O6-C7-F8 178°	0.00
2	C4-C5-O6-C7 88°; C5-O6-C7-F8 -64°	0.97
3	C4-C5-O6-C7 -169°; C5-O6-C7-F8 173°	1.84
4	C4-C5-O6-C7 91°; C5-O6-C7-F8 177°	3.06

## C#CN1C[C@@H]1S(C)(=O)=O

conformer	shape	ΔE (kcal/mol)
1	C4-C5-S6-C7 -130°	0.00
2	C4-C5-S6-C7 -138°	1.89
3	C4-C5-S6-C7 -17°	5.43
4	C4-C5-S6-C7 98°	5.51

## C1O[C@@H]1N1CC1

conformer	shape	ΔE (kcal/mol)
1	O2-C3-N4-C5 101°	0.00
2	O2-C3-N4-C5 -132°	1.45

## C=C(C)[C@@H]1C[N@]1Br

conformer	shape	ΔE (kcal/mol)
1	C1-C2-C4-C5 -30°	0.00
2	C1-C2-C4-C5 177°	1.08

## C=C(C)[C@@H]1C[N@]1C(F)(F)F

conformer	shape	ΔE (kcal/mol)
1	C1-C2-C4-C5 -34°; C5-N6-C7-F8 -34°	0.00
2	C1-C2-C4-C5 161°; C5-N6-C7-F8 -29°	0.92

## C=C(C)[C@@H]1C[N@]1C(F)F

conformer	shape	ΔE (kcal/mol)
1	C1-C2-C4-C5 -26°; C5-N6-C7-F8 83°	0.00
2	C1-C2-C4-C5 -37°; C5-N6-C7-F8 -156°	1.48
3	C1-C2-C4-C5 118°; C5-N6-C7-F8 80°	2.27